Reaction energies (calculated, isolated molecules, 298.15 K, machine-learned potential, ±0.7 kcal/mol)

reaction: type; heat of reaction (kcal/mol)
CC(=O)c1cccnc1N(C)C + chlorine (ClCl) = CC(=O)c1cccnc1N(C)CCl + hydrogen chloride (Cl): chlorination of a saturated carbon; -31.5
CC(=O)c1cccnc1O + hydrogen ([H][H]) = CC(O)c1cccnc1O: hydrogenation of the C=O bond; -11.1
CC(=O)c1cccnc1S + water (O) = CC(O)(O)c1cccnc1S: hydration of the carbonyl group; -4.2
CC(=O)c1ncccc1-c1ccccc1 + water (O) = CC(O)(O)c1ncccc1-c1ccccc1: hydration of the carbonyl group; -6.4
CC(=O)c1ncccc1Br + chlorine (ClCl) = CC(=O)c1nc(Cl)ccc1Br + hydrogen chloride (Cl): chlorination of the aromatic ring; -29.9
CC(=O)c1ncccc1C + water (O) = Cc1cccnc1C(C)(O)O: hydration of the carbonyl group; -4.9
CC(=O)c1ncccc1C1CC1 + hydrogen ([H][H]) = CCCc1cccnc1C(C)=O: opening of the three-membered ring with hydrogen; -37.1
CC(=O)c1ncccc1CN + hydrogen cyanide (C#N) = CC(O)(C#N)c1ncccc1CN: addition of hydrogen cyanide to the carbonyl group; -10.4
CC(=O)c1ncccc1Cc1ccccc1 + nitric acid (O[N+](=O)[O-]) = CC(=O)c1ncc([N+](=O)[O-])cc1Cc1ccccc1 + water (O): nitration of the aromatic ring with nitric acid; -27.8
CC(=O)c1ncccc1Cl + methanol (CO) = COC(C)(O)c1ncccc1Cl: addition of methanol to the carbonyl group; -11.5
CC(=O)c1ncccc1O + chlorine (ClCl) = O=C(CCl)c1ncccc1O + hydrogen chloride (Cl): chlorination of a saturated carbon; -23.9
CC(=O)c1ncccc1S(C)(=O)=O + chlorine (ClCl) = CC(=O)c1nccc(Cl)c1S(C)(=O)=O + hydrogen chloride (Cl): chlorination of the aromatic ring; -22.9